Conformers of O=C(OCCCO)OCc1ccc(F)cc1 (computed, isolated molecules, atoms numbered as in the SMILES, hydrogens last, ±0.1 kcal/mol)

{"conformer": "1", "shape": "O1-C2-O3-C4 -1°; C2-O3-C4-C5 96°; O3-C4-C5-C6 -66°; C4-C5-C6-O7 -59°; C5-C6-O7-H23 79°; hydrogen bond O7-H···O1 2.00 Å", "delta_e_kcal_per_mol": 0.00}
{"conformer": "2", "shape": "O1-C2-O3-C4 -1°; C2-O3-C4-C5 179°; O3-C4-C5-C6 59°; C4-C5-C6-O7 -78°; C5-C6-O7-H23 51°", "delta_e_kcal_per_mol": 1.48}
{"conformer": "3", "shape": "O1-C2-O3-C4 4°; C2-O3-C4-C5 78°; O3-C4-C5-C6 46°; C4-C5-C6-O7 52°; C5-C6-O7-H23 -82°", "delta_e_kcal_per_mol": 1.83}
{"conformer": "4", "shape": "O1-C2-O3-C4 6°; C2-O3-C4-C5 82°; O3-C4-C5-C6 58°; C4-C5-C6-O7 -74°; C5-C6-O7-H23 61°", "delta_e_kcal_per_mol": 2.61}
{"conformer": "5", "shape": "O1-C2-O3-C4 0°; C2-O3-C4-C5 180°; O3-C4-C5-C6 -58°; C4-C5-C6-O7 78°; C5-C6-O7-H23 -50°", "delta_e_kcal_per_mol": 2.62}